**Reaction enthalpies from bond strengths, calculated (isolated molecules, 298.15 K, bond dissociation enthalpies in kJ/mol, ±2 kJ/mol)**

C=CCNC(=O)NCOC(C)=O + S (hydrogen sulfide) → C=CCNC(=O)NS + COC(C)=O (methyl acetate)
Broken: N-C in C=CCNC(=O)NCOC(C)=O 396.6, S-H in S (hydrogen sulfide) 380.5
Formed: N-S in C=CCNC(=O)NS 295.3, C-H in COC(C)=O (methyl acetate) 415.7
ΔH = 777.1 - 711.0 = 66.1 kJ/mol